**Proton affinities, computed (isolated molecules, 298.15 K, from a machine-learned potential, ±0.4 kcal/mol)**

O=C(O)C(=O)CBr

ion formed	atom	proton affinity (kcal/mol)
O=C(CBr)C(O)=[OH+]	O	181.9
O=C(O)C(=[OH+])CBr	O	181.8
O=C([OH2+])C(=O)CBr	O	164.2

COC1CCCCNC1

ion formed	atom	proton affinity (kcal/mol)
COC1CCCC[NH2+]C1	N	234.5

COC(CS)N=O

ion formed	atom	proton affinity (kcal/mol)
COC(C[SH2+])N=O	S	189.3
C[OH+]C(CS)N=O	O	189.1

C=CC1CC1CC#N

ion formed	atom	proton affinity (kcal/mol)
C=CC1CC1CC#[NH+]	N	193.2

CC(C)(C)C1C=N1

ion formed	atom	proton affinity (kcal/mol)
CC(C)(C)C1C=[NH+]1	N	201.3

O=CC(S)C=CC(F)F

ion formed	atom	proton affinity (kcal/mol)
[OH+]=CC(S)C=CC(F)F	O	189.9
O=CC([SH2+])C=CC(F)F	S	183.2

CC(=O)ONC(N)=O

ion formed	atom	proton affinity (kcal/mol)
CC(=O)ONC(N)=[OH+]	O	207.4

N#CC1CC(=O)OC1=O

ion formed	atom	proton affinity (kcal/mol)
N#CC1CC(=O)OC1=[OH+]	O	177.0
N#CC1CC(=[OH+])OC1=O	O	176.7
[NH+]#CC1CC(=O)OC1=O	N	176.0

N#Cc1c[nH]cn1

ion formed	atom	proton affinity (kcal/mol)
N#Cc1c[nH]c[nH+]1	N	210.2
[NH+]#Cc1c[nH]cn1	N	195.7

NC(=O)CC(=O)Cl

ion formed	atom	proton affinity (kcal/mol)
NC(=[OH+])CC(=O)Cl	O	204.1

NCCC=NCN

ion formed	atom	proton affinity (kcal/mol)
NCCC=[NH+]CN	N	237.5
NCN=CCC[NH3+]	N	231.8
NCCC=NC[NH3+]	N	228.3

NC(=O)c1cnccn1

ion formed	atom	proton affinity (kcal/mol)
NC(=O)c1cncc[nH+]1	N	209.2
NC(=O)c1c[nH+]ccn1	N	208.8
NC(=[OH+])c1cnccn1	O	207.8